**Vibrations, computed (isolated molecules, harmonic)**

O=[N+]([O-])[C@@H]1C[C@H]2CC[C@@H]2[C@H]2CCCCOC[C@@H]21, C13H21NO3:

Vibrational wavenumbers, cm⁻¹: 34, 74, 102, 107, 148, 171, 200, 212, 242, 254, 275, 296, 332, 344, 365, 406, 412, 464, 486, 497, 511, 542, 631, 642, 739, 767, 781, 806, 834, 847, 862, 875, 894, 913, 920, 934, 956, 964, 974, 1017, 1024, 1044, 1054, 1079, 1089, 1112, 1131, 1147, 1155, 1161, 1167, 1187, 1211, 1221, 1232, 1236, 1253, 1262, 1268, 1271, 1286, 1296, 1310, 1315, 1322, 1332, 1345, 1355, 1364, 1368, 1396, 1401, 1403, 1406, 1414, 1427, 1429, 1441, 1479, 1489, 1495, 1497, 1503, 1510, 1511, 1520, 1603, 2967, 2976, 3008, 3018, 3023, 3027, 3030, 3037, 3046, 3060, 3061, 3062, 3063, 3070, 3079, 3093, 3101, 3105, 3108, 3122, 3133
Zero-point energy: 210.9 kcal/mol
Entropy at 298.15 K (vibrations below 60 cm^-1 counted as 60): 500.2 J/(mol K)
Rotational constants (GHz): 0.626, 0.431, 0.293

O=[N+]([O-])[C@@H]1C[C@H]2CC[C@@H]2[C@H]2CCCCOC[C@H]21, C13H21NO3:

Vibrational wavenumbers, cm⁻¹: 33, 62, 82, 96, 146, 161, 186, 206, 223, 248, 270, 282, 334, 365, 373, 377, 429, 481, 492, 493, 530, 562, 629, 655, 682, 745, 780, 802, 817, 849, 875, 882, 898, 903, 911, 935, 952, 963, 987, 1005, 1018, 1044, 1057, 1082, 1096, 1111, 1129, 1152, 1154, 1165, 1167, 1184, 1204, 1209, 1236, 1238, 1252, 1262, 1271, 1275, 1287, 1303, 1312, 1317, 1323, 1330, 1348, 1356, 1369, 1377, 1386, 1400, 1402, 1406, 1412, 1431, 1436, 1447, 1480, 1489, 1490, 1492, 1498, 1507, 1511, 1523, 1601, 2992, 3000, 3007, 3012, 3025, 3027, 3034, 3044, 3046, 3054, 3060, 3061, 3068, 3072, 3073, 3078, 3079, 3083, 3121, 3122, 3132
Zero-point energy: 210.8 kcal/mol
Entropy at 298.15 K (vibrations below 60 cm^-1 counted as 60): 506.4 J/(mol K)
Rotational constants (GHz): 0.695, 0.376, 0.298

CN(CCS[C@@H]1OCOC[C@@H]2CCNCC[C@@H]21)c1ccoc1, C16H26N2O3S:

Vibrational wavenumbers, cm⁻¹: 16, 26, 44, 53, 71, 86, 93, 123, 142, 167, 188, 196, 224, 233, 241, 266, 270, 285, 294, 318, 346, 349, 366, 384, 392, 445, 451, 477, 491, 537, 546, 601, 607, 640, 652, 684, 696, 701, 750, 757, 776, 827, 841, 848, 852, 884, 885, 908, 925, 944, 957, 964, 972, 984, 1002, 1014, 1049, 1062, 1064, 1077, 1081, 1093, 1098, 1104, 1124, 1142, 1149, 1157, 1175, 1183, 1197, 1216, 1219, 1226, 1240, 1244, 1267, 1271, 1282, 1288, 1300, 1312, 1323, 1326, 1328, 1353, 1358, 1375, 1379, 1393, 1394, 1395, 1398, 1403, 1411, 1420, 1430, 1442, 1455, 1461, 1478, 1488, 1491, 1493, 1498, 1499, 1506, 1516, 1517, 1524, 1548, 1651, 2976, 2999, 3002, 3010, 3017, 3018, 3023, 3026, 3032, 3034, 3048, 3059, 3077, 3078, 3080, 3080, 3081, 3085, 3086, 3104, 3119, 3126, 3266, 3286, 3291, 3516
Zero-point energy: 261.9 kcal/mol
Entropy at 298.15 K (vibrations below 60 cm^-1 counted as 60): 625.3 J/(mol K)
Rotational constants (GHz): 0.382, 0.190, 0.175

CC(C)(CO)n1nnnc1C#N, C6H9N5O:

Vibrational wavenumbers, cm⁻¹: 49, 125, 131, 157, 181, 220, 227, 253, 273, 323, 345, 366, 425, 494, 498, 536, 550, 625, 636, 723, 740, 854, 916, 960, 997, 1026, 1043, 1112, 1119, 1149, 1180, 1210, 1238, 1272, 1292, 1321, 1405, 1415, 1426, 1438, 1446, 1491, 1492, 1500, 1505, 1516, 1522, 2304, 3044, 3050, 3056, 3107, 3132, 3135, 3140, 3153, 3803
Zero-point energy: 102.4 kcal/mol
Entropy at 298.15 K (vibrations below 60 cm^-1 counted as 60): 433.3 J/(mol K)
Rotational constants (GHz): 1.352, 0.907, 0.637

CC(=O)O[C@@H](CF)CC#N, C6H8FNO2:

Vibrational wavenumbers, cm⁻¹: 48, 57, 81, 94, 99, 160, 203, 264, 304, 368, 386, 431, 540, 606, 627, 676, 847, 897, 960, 969, 993, 1036, 1074, 1085, 1134, 1158, 1229, 1276, 1294, 1317, 1386, 1401, 1417, 1434, 1479, 1480, 1487, 1508, 1806, 2301, 3069, 3072, 3082, 3088, 3135, 3141, 3144, 3185
Zero-point energy: 87.0 kcal/mol
Entropy at 298.15 K (vibrations below 60 cm^-1 counted as 60): 436.4 J/(mol K)
Rotational constants (GHz): 2.025, 0.847, 0.651

CS[C@@]1(Cl)[C@@H](F)CCC[C@]1(OC(F)(F)F)[N+](=O)[O-], C8H10ClF4NO3S:

Vibrational wavenumbers, cm⁻¹: 41, 55, 66, 85, 105, 132, 153, 171, 182, 188, 196, 208, 249, 257, 276, 290, 319, 325, 345, 387, 404, 446, 468, 487, 514, 543, 576, 627, 653, 686, 714, 739, 756, 809, 856, 866, 894, 921, 941, 966, 976, 993, 1016, 1075, 1115, 1128, 1152, 1171, 1197, 1210, 1221, 1256, 1272, 1303, 1326, 1352, 1357, 1370, 1392, 1401, 1404, 1409, 1473, 1484, 1489, 1499, 1510, 1633, 3059, 3065, 3074, 3080, 3107, 3125, 3131, 3143, 3156, 3179
Zero-point energy: 121.8 kcal/mol
Entropy at 298.15 K (vibrations below 60 cm^-1 counted as 60): 558.1 J/(mol K)
Rotational constants (GHz): 0.508, 0.327, 0.295